Calculated conformers (isolated molecules, atoms numbered as in the SMILES, hydrogens last, machine-learned potential, ±0.1 kcal/mol):

C#C/C(=C/C=C)C(=O)B(O)O:

conformer	shape	relative energy (kcal/mol)
1	C3-C4-C5-C6 -180°; C2-C3-C7-O8 -161°; C3-C7-B9-O10 177°; C7-B9-O10-H17 1°; C7-B9-O11-H18 -5°; hydrogen bond O10-H···O8 2.17 Å	0.00
2	C3-C4-C5-C6 180°; C2-C3-C7-O8 -146°; C3-C7-B9-O10 10°; C7-B9-O10-H17 177°; C7-B9-O11-H18 -1°; hydrogen bond O11-H···O8 2.21 Å	1.28
3	C3-C4-C5-C6 179°; C2-C3-C7-O8 -47°; C3-C7-B9-O10 176°; C7-B9-O10-H17 1°; C7-B9-O11-H18 3°; hydrogen bond O10-H···O8 2.25 Å	3.91
4	C3-C4-C5-C6 -41°; C2-C3-C7-O8 -44°; C3-C7-B9-O10 169°; C7-B9-O10-H17 2°; C7-B9-O11-H18 -175°; hydrogen bond O10-H···O8 2.26 Å	3.96

18
C#C/C(=C/C=C)C(=O)B(O)O conformer 1, 0.00 kcal/mol
C -0.145 3.004 0.624
C -0.091 1.806 0.473
C -0.048 0.387 0.292
C 0.679 -0.352 1.172
C 0.897 -1.781 1.170
C 1.648 -2.351 2.125
C -0.783 -0.181 -0.880
O -1.088 -1.369 -0.908
B -1.196 0.683 -2.197
O -1.807 -0.024 -3.168
O -0.957 1.997 -2.386
H -0.193 4.055 0.773
H 1.183 0.196 1.961
H 0.442 -2.375 0.394
H 1.829 -3.415 2.136
H 2.091 -1.760 2.916
H -1.894 -0.940 -2.881
H -0.568 2.421 -1.617

18
C#C/C(=C/C=C)C(=O)B(O)O conformer 2, 1.28 kcal/mol
C -2.637 -1.443 -0.967
C -1.625 -0.831 -0.724
C -0.461 -0.063 -0.418
C 0.420 0.258 -1.399
C 1.650 1.005 -1.258
C 2.434 1.252 -2.318
C -0.277 0.340 1.008
O 0.241 1.413 1.299
B -0.698 -0.590 2.260
O -1.072 -1.877 2.099
O -0.593 -0.018 3.480
H -3.518 -1.995 -1.181
H 0.199 -0.110 -2.395
H 1.922 1.373 -0.281
H 3.355 1.807 -2.217
H 2.162 0.908 -3.307
H -1.243 -2.310 2.939
H -0.260 0.881 3.381

18
C#C/C(=C/C=C)C(=O)B(O)O conformer 3, 3.91 kcal/mol
C -2.216 -0.107 2.866
C -1.489 -0.176 1.905
C -0.663 -0.218 0.745
C 0.615 -0.663 0.811
C 1.518 -0.833 -0.310
C 2.775 -1.270 -0.150
C -1.306 0.227 -0.541
O -2.414 -0.191 -0.841
B -0.647 1.337 -1.519
O -1.295 1.569 -2.675
O 0.461 2.052 -1.220
H -2.854 -0.059 3.714
H 0.991 -0.969 1.780
H 1.160 -0.616 -1.309
H 3.159 -1.513 0.831
H 3.436 -1.398 -0.994
H -2.086 1.020 -2.712
H 0.855 1.809 -0.380

18
C#C/C(=C/C=C)C(=O)B(O)O conformer 4, 3.96 kcal/mol
C -2.609 0.882 2.525
C -1.777 0.745 1.661
C -0.786 0.541 0.658
C -0.703 1.336 -0.430
C 0.363 1.258 -1.423
C 1.654 1.069 -1.121
C 0.146 -0.616 0.857
O 0.647 -0.836 1.952
B 0.460 -1.686 -0.306
O 1.478 -2.545 -0.074
O -0.322 -1.782 -1.405
H -3.339 1.012 3.285
H -1.459 2.100 -0.566
H 0.075 1.397 -2.458
H 2.403 1.010 -1.897
H 1.991 1.012 -0.095
H 1.838 -2.384 0.806
H -0.060 -2.513 -1.969

C#C/C(=C\C=C)C(=O)B(O)O:

conformer	shape	relative energy (kcal/mol)
1	C3-C4-C5-C6 180°; C2-C3-C7-O8 0°; C3-C7-B9-O10 -179°; C7-B9-O10-H17 0°; C7-B9-O11-H18 180°; hydrogen bond O10-H···O8 2.12 Å	0.00
2	C3-C4-C5-C6 178°; C2-C3-C7-O8 -20°; C3-C7-B9-O10 160°; C7-B9-O10-H17 3°; C7-B9-O11-H18 -1°; hydrogen bond O10-H···O8 2.28 Å	4.22
3	C3-C4-C5-C6 -180°; C2-C3-C7-O8 180°; C3-C7-B9-O10 -91°; C7-B9-O10-H17 -177°; C7-B9-O11-H18 177°	7.64
4	C3-C4-C5-C6 -180°; C2-C3-C7-O8 2°; C3-C7-B9-O10 -72°; C7-B9-O10-H17 -174°; C7-B9-O11-H18 174°	8.20

18
C#C/C(=C\C=C)C(=O)B(O)O conformer 1, 0.00 kcal/mol
C -0.817 -1.258 -2.961
C -0.466 -0.892 -1.866
C -0.039 -0.471 -0.569
C -0.403 0.726 -0.044
C -1.245 1.689 -0.715
C -1.579 2.856 -0.147
C 0.828 -1.403 0.188
O 1.144 -2.484 -0.306
B 1.440 -1.153 1.664
O 2.214 -2.153 2.133
O 1.215 -0.038 2.404
H -1.121 -1.588 -3.923
H -0.044 0.982 0.944
H -1.604 1.435 -1.704
H -2.210 3.570 -0.655
H -1.224 3.116 0.842
H 2.245 -2.850 1.463
H 1.666 -0.083 3.252

18
C#C/C(=C\C=C)C(=O)B(O)O conformer 2, 4.22 kcal/mol
C -1.286 -2.987 -0.236
C -0.918 -1.838 -0.205
C -0.516 -0.470 -0.167
C 0.770 -0.096 0.045
C 1.872 -1.007 0.260
C 3.130 -0.576 0.431
C -1.547 0.561 -0.480
O -2.553 0.254 -1.107
B -1.436 2.110 -0.022
O -2.193 2.989 -0.705
O -0.697 2.563 1.021
H -1.616 -3.995 -0.270
H 1.013 0.960 0.009
H 1.645 -2.065 0.275
H 3.944 -1.267 0.589
H 3.366 0.480 0.414
H -2.732 2.516 -1.348
H -0.243 1.867 1.496

18
C#C/C(=C\C=C)C(=O)B(O)O conformer 3, 7.64 kcal/mol
C 1.394 2.024 0.372
C 0.776 1.007 0.157
C -0.019 -0.156 -0.056
C 0.427 -1.257 -0.704
C 1.748 -1.409 -1.263
C 2.131 -2.526 -1.899
C -1.422 -0.127 0.475
O -2.166 -1.086 0.331
B -1.973 1.167 1.242
O -1.816 1.194 2.591
O -2.603 2.102 0.487
H 1.951 2.910 0.550
H -0.275 -2.077 -0.802
H 2.436 -0.580 -1.153
H 3.122 -2.626 -2.314
H 1.451 -3.360 -2.014
H -2.195 1.954 3.034
H -2.968 2.846 0.968

18
C#C/C(=C\C=C)C(=O)B(O)O conformer 4, 8.20 kcal/mol
C -1.179 3.088 0.975
C -0.847 1.956 0.720
C -0.466 0.611 0.442
C 0.436 0.290 -0.517
C 1.115 1.240 -1.368
C 1.992 0.862 -2.308
C -1.096 -0.471 1.249
O -1.940 -0.218 2.096
B -0.718 -2.014 1.041
O -1.161 -2.624 -0.093
O -0.032 -2.611 2.047
H -1.477 4.080 1.205
H 0.663 -0.759 -0.676
H 0.885 2.287 -1.221
H 2.488 1.585 -2.937
H 2.228 -0.182 -2.464
H -1.000 -3.568 -0.143
H 0.108 -3.555 1.952

C#C/C(=C/C=C)C(=O)C(=C)C:

conformer	shape	relative energy (kcal/mol)
1	C3-C4-C5-C6 -179°; C2-C3-C7-O8 129°; C3-C7-C9-C10 -17°	0.00
2	C3-C4-C5-C6 179°; C2-C3-C7-O8 -133°; C3-C7-C9-C10 -151°	1.95
3	C3-C4-C5-C6 -38°; C2-C3-C7-O8 -78°; C3-C7-C9-C10 -6°	3.72

C#C/C(=C\C=C)C(=O)C(=C)C:

conformer	shape	relative energy (kcal/mol)
1	C3-C4-C5-C6 180°; C2-C3-C7-O8 149°; C3-C7-C9-C10 -25°	0.00
2	C3-C4-C5-C6 180°; C2-C3-C7-O8 -29°; C3-C7-C9-C10 -31°	0.71
3	C3-C4-C5-C6 -179°; C2-C3-C7-O8 -150°; C3-C7-C9-C10 -138°	1.87
4	C3-C4-C5-C6 -180°; C2-C3-C7-O8 16°; C3-C7-C9-C10 -118°	3.00
5	C3-C4-C5-C6 -16°; C2-C3-C7-O8 143°; C3-C7-C9-C10 -24°	3.88